**Reaction enthalpies from bond strengths (calculated, isolated molecules, 298.15 K, bond dissociation enthalpies in kcal/mol, machine-learned potential, ±0.6 kcal/mol)**

CC(=O)NCNC(=O)CC#N + hydrogen ([H][H]) → N#CCC(=O)NCNC=O + methane (C): ΔH -5.9 kcal/mol
  broken: C-C in CC(=O)NCNC(=O)CC#N 89.7, H-H in hydrogen ([H][H]) 104.1
  formed: C-H in N#CCC(=O)NCNC=O 95.0, C-H in methane (C) 104.7

CC(=O)NCNC(=O)CC(F)(F)F + methane (C) → N-methylacetamide (CNC(C)=O) + CNC(=O)CC(F)(F)F: ΔH 9.8 kcal/mol
  broken: N-C in CC(=O)NCNC(=O)CC(F)(F)F 93.6, C-H in methane (C) 104.7
  formed: N-C in N-methylacetamide (CNC(C)=O) 94.3, C-H in CNC(=O)CC(F)(F)F 94.2